Calculated isomers (isolated molecules, 298.15 K, from a machine-learned potential, ±0.013 eV)

**C15H32N4O2**

isomer: enthalpy above the lowest of these (eV)
- CC(C)(C)[C@]1(NN)CC[C@@H](CO[C@H]2CCNC2)C[C@H]1NO: 0.000
- CC(C)(C)[C@]1(NN)CC[C@H](CO[C@@H]2CCNC2)C[C@@H]1NO: 0.028
- CC(C)(C)[C@]1(NN)CC[C@@H](CO[C@H]2CCNC2)C[C@@H]1NO: 0.047

**C3H8N2O**

- NCC(=O)CN: 0.000
- N/C=C\[C@H](N)O: 0.164